Effects of one substituent (calculated, gas phase, 298.15 K, machine-learned potential, ±0.02 eV):

Bond dissociation enthalpy

substituent	molecule	product	bond dissociation enthalpy (eV)
carbamoyl	CS(=O)(=O)N1CC(C(N)=O)CC1=O	CS(=O)(=O)N1CC(C(N)=O)[CH]C1=O + [H]	4.105
methylsulfonyl	CS(=O)(=O)C1CC(=O)N(S(C)(=O)=O)C1	CS(=O)(=O)C1[CH]C(=O)N(S(C)(=O)=O)C1 + [H]	4.093
tert-butyl	CC(C)(C)C1CC(=O)N(S(C)(=O)=O)C1	CC(C)(C)C1[CH]C(=O)N(S(C)(=O)=O)C1 + [H]	4.084
ethynyl	C#CC1CC(=O)N(S(C)(=O)=O)C1	C#CC1[CH]C(=O)N(S(C)(=O)=O)C1 + [H]	4.196
bromo	CS(=O)(=O)N1CC(Br)CC1=O	CS(=O)(=O)N1CC(Br)[CH]C1=O + [H]	4.086
acetyl	CC(=O)C1CC(=O)N(S(C)(=O)=O)C1	CC(=O)C1[CH]C(=O)N(S(C)(=O)=O)C1 + [H]	4.124
methoxycarbonyl	COC(=O)C1CC(=O)N(S(C)(=O)=O)C1	COC(=O)C1[CH]C(=O)N(S(C)(=O)=O)C1 + [H]	4.152
methylthio	CSC1CC(=O)N(S(C)(=O)=O)C1	CSC1[CH]C(=O)N(S(C)(=O)=O)C1 + [H]	4.067
acetoxy	CC(=O)OC1CC(=O)N(S(C)(=O)=O)C1	CC(=O)OC1[CH]C(=O)N(S(C)(=O)=O)C1 + [H]	4.222
hydroxymethyl	CS(=O)(=O)N1CC(CO)CC1=O	CS(=O)(=O)N1CC(CO)[CH]C1=O + [H]	4.168
amino	CS(=O)(=O)N1CC(N)CC1=O	CS(=O)(=O)N1CC(N)[CH]C1=O + [H]	4.189
aminomethyl	CS(=O)(=O)N1CC(CN)CC1=O	CS(=O)(=O)N1CC(CN)[CH]C1=O + [H]	4.124

Deprotonation enthalpy

substituent	molecule	product	deprotonation enthalpy (eV)
acetamido	CC(=O)Nc1c[nH]c(C=O)n1	CC(=O)Nc1c[n-]c(C=O)n1	14.481
formyl	O=Cc1c[nH]c(C=O)n1	O=Cc1c[n-]c(C=O)n1	14.156
methoxycarbonyl	COC(=O)c1c[nH]c(C=O)n1	COC(=O)c1c[n-]c(C=O)n1	14.296
hydroxymethyl	O=Cc1nc(CO)c[nH]1	O=Cc1nc(CO)c[n-]1	14.435
hydroxy	O=Cc1nc(O)c[nH]1	O=Cc1nc(O)c[n-]1	14.575
ethynyl	C#Cc1c[nH]c(C=O)n1	C#Cc1c[n-]c(C=O)n1	14.372
dimethylamino	CN(C)c1c[nH]c(C=O)n1	CN(C)c1c[n-]c(C=O)n1	14.701
nitro	O=Cc1nc([N+](=O)[O-])c[nH]1	O=Cc1nc([N+](=O)[O-])c[n-]1	13.849
vinyl	C=Cc1c[nH]c(C=O)n1	C=Cc1c[n-]c(C=O)n1	14.558
acetoxy	CC(=O)Oc1c[nH]c(C=O)n1	CC(=O)Oc1c[n-]c(C=O)n1	14.360
isopropyl	CC(C)c1c[nH]c(C=O)n1	CC(C)c1c[n-]c(C=O)n1	14.697
mercapto	O=Cc1nc(S)c[nH]1	O=Cc1nc(S)c[n-]1	14.432

Esterification with methanol with CO

substituent	molecule	product	reaction enthalpy (eV)
2-thienyl	NC(=O)C(Nc1cccs1)C(=O)O	COC(=O)C(Nc1cccs1)C(N)=O + O	-0.067
tert-butyl	CC(C)(C)NC(C(N)=O)C(=O)O	COC(=O)C(NC(C)(C)C)C(N)=O + O	-0.016
dimethylphosphino	CP(C)NC(C(N)=O)C(=O)O	COC(=O)C(NP(C)C)C(N)=O + O	-0.057
cyclopropyl	NC(=O)C(NC1CC1)C(=O)O	COC(=O)C(NC1CC1)C(N)=O + O	-0.061
cyanomethyl	N#CCNC(C(N)=O)C(=O)O	COC(=O)C(NCC#N)C(N)=O + O	-0.077
H	NC(=O)C(N)C(=O)O	COC(=O)C(N)C(N)=O + O	-0.040
phenoxy	NC(=O)C(NOc1ccccc1)C(=O)O	COC(=O)C(NOc1ccccc1)C(N)=O + O	-0.073